Electron affinities of radicals (calculated, gas phase, 298.15 K, machine-learned potential, ±2 kJ/mol)

{"radical": "[CH2]S(=O)(=O)C1CCO1", "anion": "[CH2-]S(=O)(=O)C1CCO1", "electron_affinity_kj_per_mol": 226}
{"radical": "CS(=O)(=O)[C]1CCO1", "anion": "CS(=O)(=O)[C-]1CCO1", "electron_affinity_kj_per_mol": 151}
{"radical": "O=C([CH]S)OCc1ccccc1", "anion": "O=C([CH-]S)OCc1ccccc1", "electron_affinity_kj_per_mol": 176}
{"radical": "O=C(C[S])OCc1ccccc1", "anion": "O=C(C[S-])OCc1ccccc1", "electron_affinity_kj_per_mol": 248}
{"radical": "CC(C)(C)C1[CH]C(=O)N(C(F)(F)F)C1", "anion": "CC(C)(C)C1[CH-]C(=O)N(C(F)(F)F)C1", "electron_affinity_kj_per_mol": 211}